Computed conformers of C#C[C@H]1CC[C@@H]1c1ccc([N+](=O)[O-])cc1 (gas phase, atoms numbered as in the SMILES, hydrogens last, ±0.1 kcal/mol)

conformer: shape | ΔE (kcal/mol)
1: C5-C6-C7-C8 35°; C9-C10-N11-O12 0° | 0.00
2: C5-C6-C7-C8 132°; C9-C10-N11-O12 180° | 0.35
3: C5-C6-C7-C8 159°; C9-C10-N11-O12 -180° | 2.53